Reaction enthalpies from bond strengths (calculated, isolated molecules, 298.15 K, bond dissociation enthalpies in kcal/mol, ±0.5 kcal/mol)

O=CC1=NNCC1 + ClCl -> O=CC1=NNC(Cl)C1 + Cl
Broken: C-H in O=CC1=NNCC1 87.4, Cl-Cl in ClCl 57.8
Formed: C-Cl in O=CC1=NNC(Cl)C1 75.0, H-Cl in Cl 103.0
ΔH = 145.2 - 178.0 = -32.8 kcal/mol

NC(=O)c1ccnnn1 + CCl -> C + NC(=O)c1cc(Cl)nnn1
Broken: H-C in NC(=O)c1ccnnn1 108.5, C-Cl in CCl 83.6
Formed: H-C in C 104.7, C-Cl in NC(=O)c1cc(Cl)nnn1 91.7
ΔH = 192.1 - 196.4 = -4.3 kcal/mol

CCCC(=O)Nc1ccccc1 + C -> CNc1ccccc1 + CCCC=O
Broken: N-C in CCCC(=O)Nc1ccccc1 83.3, C-H in C 104.7
Formed: N-C in CNc1ccccc1 71.9, C-H in CCCC=O 89.1
ΔH = 188.0 - 161.0 = 27.0 kcal/mol

CCCSCC(C)=O + OO -> CC(=O)CSCCO + CO
Broken: C-C in CCCSCC(C)=O 88.6, O-O in OO 50.1
Formed: C-O in CC(=O)CSCCO 95.0, C-O in CO 91.8
ΔH = 138.7 - 186.8 = -48.1 kcal/mol